## Vibrations, calculated (gas phase, harmonic)

### C=C[C@H](CCl)OC/C=C/C=O, C8H11ClO2

Vibrational wavenumbers, cm⁻¹: 27, 34, 68, 78, 85, 129, 147, 172, 234, 257, 286, 332, 370, 416, 500, 522, 592, 714, 791, 814, 850, 956, 957, 990, 1006, 1016, 1022, 1038, 1096, 1105, 1142, 1152, 1174, 1234, 1238, 1280, 1292, 1314, 1316, 1346, 1365, 1408, 1430, 1467, 1494, 1516, 1696, 1701, 1754, 2929, 2979, 3006, 3055, 3097, 3145, 3153, 3155, 3165, 3183, 3241
Zero-point energy: 460.7 kJ/mol
Entropy at 298.15 K (vibrations below 60 cm^-1 counted as 60): 477.9 J/(mol K)
Rotational constants (GHz): 2.602, 0.284, 0.263

### C=C[C@H](CCl)OC/C=C/F, C7H10ClFO

Vibrational wavenumbers, cm⁻¹: 19, 58, 76, 95, 110, 182, 219, 243, 286, 321, 360, 431, 462, 532, 591, 678, 794, 822, 846, 934, 946, 958, 977, 1022, 1040, 1087, 1120, 1147, 1156, 1167, 1228, 1267, 1283, 1309, 1317, 1350, 1352, 1384, 1409, 1464, 1476, 1503, 1690, 1726, 3019, 3030, 3092, 3106, 3140, 3156, 3160, 3195, 3204, 3236
Zero-point energy: 417.4 kJ/mol
Entropy at 298.15 K (vibrations below 60 cm^-1 counted as 60): 446.4 J/(mol K)
Rotational constants (GHz): 1.205, 0.665, 0.523

### C=C[C@H](CCl)OC/C=C\F, C7H10ClFO

Vibrational wavenumbers, cm⁻¹: 26, 36, 68, 78, 103, 152, 187, 239, 285, 312, 388, 444, 470, 553, 682, 690, 774, 794, 866, 932, 935, 956, 996, 1017, 1019, 1065, 1094, 1147, 1151, 1162, 1235, 1250, 1278, 1285, 1314, 1344, 1365, 1393, 1450, 1464, 1475, 1524, 1691, 1735, 2989, 3003, 3068, 3093, 3143, 3158, 3161, 3204, 3235, 3239
Zero-point energy: 417.0 kJ/mol
Entropy at 298.15 K (vibrations below 60 cm^-1 counted as 60): 451.9 J/(mol K)
Rotational constants (GHz): 1.515, 0.539, 0.414

### C=C[C@H](CCl)OC/C=C/N, C7H12ClNO

Vibrational wavenumbers, cm⁻¹: 26, 58, 77, 92, 123, 175, 199, 241, 297, 321, 361, 370, 420, 482, 547, 611, 636, 711, 723, 821, 870, 894, 951, 967, 973, 1027, 1033, 1047, 1065, 1108, 1152, 1175, 1235, 1244, 1294, 1308, 1320, 1333, 1354, 1356, 1370, 1414, 1466, 1472, 1500, 1657, 1690, 1731, 2989, 3024, 3095, 3102, 3137, 3149, 3161, 3166, 3174, 3232, 3570, 3677
Zero-point energy: 483.1 kJ/mol
Entropy at 298.15 K (vibrations below 60 cm^-1 counted as 60): 451.4 J/(mol K)
Rotational constants (GHz): 2.090, 0.527, 0.476

### C=C[C@H](CCl)OC/C=C\N, C7H12ClNO

Vibrational wavenumbers, cm⁻¹: 26, 74, 80, 92, 126, 169, 212, 260, 290, 319, 364, 413, 459, 502, 562, 663, 675, 704, 751, 788, 824, 922, 936, 957, 963, 1012, 1020, 1049, 1086, 1100, 1137, 1151, 1204, 1231, 1284, 1307, 1317, 1322, 1352, 1375, 1399, 1441, 1464, 1475, 1501, 1658, 1690, 1710, 3027, 3039, 3086, 3094, 3142, 3155, 3162, 3181, 3209, 3237, 3552, 3679
Zero-point energy: 484.4 kJ/mol
Entropy at 298.15 K (vibrations below 60 cm^-1 counted as 60): 445.6 J/(mol K)
Rotational constants (GHz): 1.077, 1.046, 0.609

### C=C[C@H](CCl)OC/C=C\OC(F)(F)F, C8H10ClF3O2

Vibrational wavenumbers, cm⁻¹: 13, 20, 29, 67, 79, 82, 103, 159, 196, 221, 256, 282, 315, 382, 427, 440, 450, 492, 543, 597, 626, 639, 677, 730, 767, 792, 835, 897, 935, 944, 961, 983, 1020, 1041, 1057, 1092, 1131, 1148, 1160, 1207, 1229, 1258, 1274, 1282, 1312, 1318, 1324, 1348, 1383, 1393, 1443, 1464, 1476, 1508, 1690, 1731, 3024, 3054, 3093, 3114, 3143, 3157, 3161, 3198, 3225, 3238
Zero-point energy: 464.4 kJ/mol
Entropy at 298.15 K (vibrations below 60 cm^-1 counted as 60): 516.8 J/(mol K)
Rotational constants (GHz): 0.970, 0.295, 0.278